**Computed geometry (gas phase, Å, at the energy minimum)**

34
C10H19N5
H 1.3172 1.4586 0.7631
C 0.4330 0.3149 -3.6857
H -1.6098 -1.5135 4.9439
H -2.2518 -0.1832 2.9357
H 1.3062 0.9311 -3.8967
N 0.8777 -2.5369 5.2337
H 0.7605 -0.5893 -3.1766
C -1.2557 -0.5953 3.0341
H -2.3160 0.0442 -3.5176
H 0.2188 -2.9847 5.8422
C 1.8090 -0.6175 1.0458
H 2.7890 -0.5050 1.5080
C -1.8071 0.2472 -2.5748
N 1.2591 -1.5849 3.1816
H -1.3912 2.2310 -4.4282
C -0.5466 1.0807 -2.8084
H 1.8529 -1.5236 0.4355
H -2.5033 0.7793 -1.9224
H 1.7481 -3.0140 5.0795
C -0.9147 2.4043 -3.4639
C 1.5102 0.5698 0.1465
C 0.4020 -1.8260 4.1718
H -1.6133 2.9671 -2.8409
H -0.0230 3.0110 -3.6164
N 0.1328 1.4273 -1.5512
H -1.5550 -0.7062 -2.1121
N -0.4075 -0.3413 2.0244
H 2.3787 0.7855 -0.4740
C 0.8169 -0.8519 2.1523
C -0.9114 -1.3320 4.1408
H -0.0384 0.0374 -4.6290
N 0.4002 0.2767 -0.7475
H -0.4022 0.0700 -0.1603
H -0.4653 2.0691 -1.0331
SMILES: CC(C)(C)NNCCc1nccc(N)n1